## Computed conformers (isolated molecules, atoms numbered as in the SMILES, hydrogens last, from a machine-learned potential, ±0.4 kJ/mol)

### CC(=O)N[C@H]1CNCc2cnc(OCOc3ccnnc3)nc21

conformer: shape | energy above the lowest (kJ/mol)
1: C1-C2-N4-C5 -178°; C2-N4-C5-C6 99°; N11-C12-O13-C14 172°; C12-O13-C14-O15 -100°; O13-C14-O15-C16 74°; hydrogen bond N4-H···N20 2.14 Å | 0.0
2: C1-C2-N4-C5 180°; C2-N4-C5-C6 -72°; N11-C12-O13-C14 -168°; C12-O13-C14-O15 -80°; O13-C14-O15-C16 116°; hydrogen bond N7-H···O3 2.08 Å | 1.9
3: C1-C2-N4-C5 173°; C2-N4-C5-C6 75°; N11-C12-O13-C14 1°; C12-O13-C14-O15 -178°; O13-C14-O15-C16 -74° | 9.4
4: C1-C2-N4-C5 169°; C2-N4-C5-C6 78°; N11-C12-O13-C14 3°; C12-O13-C14-O15 178°; O13-C14-O15-C16 -73° | 10.7
5: C1-C2-N4-C5 169°; C2-N4-C5-C6 77°; N11-C12-O13-C14 6°; C12-O13-C14-O15 76°; O13-C14-O15-C16 70° | 12.4

### CC(=O)[C@]12CC[C@H]1OC[C@H](S)C[C@@H]2C

1: C1-C2-C4-C5 -37°; C9-C10-S11-H26 -68° | 0.0
2: C1-C2-C4-C5 -40°; C9-C10-S11-H26 63° | 3.3
3: C1-C2-C4-C5 164°; C9-C10-S11-H26 -67° | 13.2
4: C1-C2-C4-C5 134°; C9-C10-S11-H26 60° | 13.3

### CC(=O)[C@]12CC[C@H]1OC[C@@H](S)C[C@H]2C

1: C1-C2-C4-C5 168°; C9-C10-S11-H26 69° | 0.0
2: C1-C2-C4-C5 167°; C9-C10-S11-H26 -174° | 4.1
3: C1-C2-C4-C5 154°; C9-C10-S11-H26 68° | 4.2
4: C1-C2-C4-C5 173°; C9-C10-S11-H26 70° | 6.2
5: C1-C2-C4-C5 -17°; C9-C10-S11-H26 58° | 7.9

### CC(=O)[C@]12CC[C@H]1OC[C@@H](S)C[C@@H]2C

1: C1-C2-C4-C5 -37°; C9-C10-S11-H26 42° | 0.0
2: C1-C2-C4-C5 -39°; C9-C10-S11-H26 -159° | 4.8
3: C1-C2-C4-C5 -38°; C9-C10-S11-H26 67° | 12.2
4: C1-C2-C4-C5 -37°; C9-C10-S11-H26 -157° | 16.8

### CC(=O)[C@]12CC[C@@H]1OC[C@H](S)C[C@H]2C

1: C1-C2-C4-C5 59°; C9-C10-S11-H26 -70° | 0.0
2: C1-C2-C4-C5 -85°; C9-C10-S11-H26 56° | 6.2
3: C1-C2-C4-C5 -35°; C9-C10-S11-H26 -66° | 7.6
4: C1-C2-C4-C5 -45°; C9-C10-S11-H26 56° | 8.2
5: C1-C2-C4-C5 112°; C9-C10-S11-H26 55° | 8.3

### CCCOC(=O)[C@H](O)C=O

1: C1-C2-C3-O4 -63°; C2-C3-O4-C5 174°; C3-O4-C5-O6 3°; O4-C5-C7-O8 -173°; C5-C7-O8-H19 -5°; hydrogen bond O8-H···O6 2.04 Å | 0.0
2: C1-C2-C3-O4 60°; C2-C3-O4-C5 82°; C3-O4-C5-O6 5°; O4-C5-C7-O8 -168°; C5-C7-O8-H19 -9°; hydrogen bond O8-H···O6 2.05 Å | 0.6
3: C1-C2-C3-O4 -63°; C2-C3-O4-C5 105°; C3-O4-C5-O6 4°; O4-C5-C7-O8 -172°; C5-C7-O8-H19 -6°; hydrogen bond O8-H···O6 2.04 Å | 2.5
4: C1-C2-C3-O4 -61°; C2-C3-O4-C5 -86°; C3-O4-C5-O6 -1°; O4-C5-C7-O8 -178°; C5-C7-O8-H19 -1°; hydrogen bond O8-H···O6 2.02 Å | 2.6
5: C1-C2-C3-O4 177°; C2-C3-O4-C5 81°; C3-O4-C5-O6 7°; O4-C5-C7-O8 -161°; C5-C7-O8-H19 -20°; hydrogen bond O8-H···O6 2.11 Å | 3.7